Isomers (computed, isolated molecules, 298.15 K, from a machine-learned potential, ±1.6 kJ/mol):

**C10H11F3N2O3S**

| isomer | ΔH relative to the lowest isomer listed (kJ/mol) |
| --- | --- |
| O=S(=O)(Nc1ccccc1NO)[C@@H]1C[C@H]1C(F)(F)F | 0 |
| O=S(=O)(Nc1ccccc1NO)[C@@H]1C[C@@H]1C(F)(F)F | 27 |

**C8H16ClNO**

| isomer | ΔH relative to the lowest isomer listed (kJ/mol) |
| --- | --- |
| C[C@@H](C(=O)NCCl)C(C)(C)C | 0 |
| CO/C(CC(C)(C)C)=N/CCl | 102 |